# Geometry (computed, isolated molecules, Å, at the energy minimum)

## CO/C=C\C(=O)Cc1ccc(Cl)cc1, C11H11ClO2

Rotational constants (GHz): 0.971, 0.358, 0.294

25
C11H11ClO2
C 0.28 2.03 0.44
C -1.52 -1.25 -1.43
O -0.57 1.91 -2.84
H 0.20 -3.38 0.25
H -0.24 3.18 2.19
H 1.27 -0.40 -1.73
C 0.21 2.27 1.81
C -1.51 -0.06 -2.05
C 0.94 0.62 -1.54
C 0.73 1.33 2.69
C 1.32 0.17 2.22
C -0.74 -2.87 0.04
H -2.45 0.27 -2.48
H -2.45 -1.82 -1.37
C 1.38 -0.06 0.85
Cl 0.65 1.63 4.39
H 1.83 -0.97 0.48
C 0.86 0.86 -0.05
H -1.15 -2.45 0.95
H 1.72 -0.55 2.92
C -0.40 0.89 -2.21
H -0.12 2.76 -0.25
O -0.44 -1.84 -0.90
H 1.65 1.31 -2.00
H -1.45 -3.59 -0.39

## C=CC[C@H]1CCCO1, C7H12O

Rotational constants (GHz): 3.559, 1.483, 1.358

20
C7H12O
C 0.97 1.75 0.98
H -0.73 1.49 2.33
H -1.74 1.63 0.15
H -1.22 -2.88 -0.83
C 0.16 -0.61 -1.52
H 1.88 1.67 1.57
H -1.65 -0.13 0.30
C 0.50 -1.69 -0.55
H -0.75 -0.86 -2.07
H -0.00 -3.50 0.42
C -0.03 0.76 -0.86
H -0.30 1.48 -1.64
C -1.06 0.78 0.28
H 1.43 -1.58 -0.01
C -0.21 0.97 1.53
H 0.97 -0.51 -2.25
C -0.28 -2.74 -0.30
H 0.13 0.00 1.91
O 1.22 1.15 -0.29
H 0.71 2.81 0.85

## C=C[C@H](C[C@@H](C=C)c1ccccc1)NC(C)=O, C15H19NO

Rotational constants (GHz): 0.549, 0.333, 0.289

36
C15H19NO
C -0.78 -0.13 1.30
C 1.97 1.12 3.63
C -0.51 0.01 -2.74
H 2.35 -1.37 -1.98
H 2.96 1.34 3.24
H -1.21 -1.42 -0.38
H -0.03 -2.06 0.76
C -0.03 2.71 -2.32
H 1.03 2.09 -0.56
H 0.34 -3.41 -0.90
H -1.18 3.03 -4.11
C -2.06 -0.47 2.01
H 1.71 1.90 4.34
C 0.48 1.77 -1.43
H 2.00 0.16 4.14
C 0.77 -0.63 -0.65
H -3.69 -1.73 2.42
H -0.88 0.85 0.83
N 0.26 0.02 2.30
C -1.02 0.95 -3.62
C 0.98 1.16 2.49
C -2.79 -1.58 1.85
H 1.51 -0.12 -0.01
H -1.60 0.62 -4.48
H -2.38 0.28 2.73
H 1.77 -3.70 -2.03
C -0.35 -1.15 0.25
H 0.40 -0.74 2.95
O 0.85 2.15 1.79
C -0.78 2.30 -3.42
H -2.51 -2.35 1.15
C 1.50 -1.71 -1.40
H -0.68 -1.05 -2.91
C 0.24 0.41 -1.63
H 0.15 3.76 -2.15
C 1.18 -3.01 -1.44